Calculated isomers of C6H8O5 (gas phase, 298.15 K, ±0.009 eV):

isomer	relative enthalpy (eV)
CC(=O)O[C@H]1COC(=O)[C@@H]1O	0.000
CC(=O)O[C@H]1COC(=O)[C@H]1O	0.017